# Isomers of C11H11NO5, computed (isolated molecules, 298.15 K, ±0.3 kcal/mol)

isomer,ΔH relative to the lowest isomer listed (kcal/mol)
COc1ccc(/C=N/OC(=O)CC(=O)O)cc1,0.0
COc1ccc(/C=N\OC(=O)CC(=O)O)cc1,2.4